# Calculated bond dissociation enthalpy by substituent (isolated molecules, 298.15 K, from a machine-learned potential, ±0.5 kcal/mol)

| substituent | molecule | product | bond dissociation enthalpy (kcal/mol) |
| --- | --- | --- | --- |
| dimethylamino | CN(C)c1ccc2c(F)c[nH]c2c1 | CN(C)c1ccc2c(c1)[N]C=C2F + [H] | 83.4 |
| amino | Nc1ccc2c(F)c[nH]c2c1 | Nc1ccc2c(c1)[N]C=C2F + [H] | 84.4 |
| methoxy | COc1ccc2c(F)c[nH]c2c1 | COc1ccc2c(c1)[N]C=C2F + [H] | 86.0 |
| cyclopropyl | Fc1c[nH]c2cc(C3CC3)ccc12 | FC1=C[N]c2cc(C3CC3)ccc21 + [H] | 86.7 |
| vinyl | C=Cc1ccc2c(F)c[nH]c2c1 | C=Cc1ccc2c(c1)[N]C=C2F + [H] | 86.9 |
| isopropyl | CC(C)c1ccc2c(F)c[nH]c2c1 | CC(C)c1ccc2c(c1)[N]C=C2F + [H] | 87.3 |
| ethyl | CCc1ccc2c(F)c[nH]c2c1 | CCc1ccc2c(c1)[N]C=C2F + [H] | 87.3 |
| methyl | Cc1ccc2c(F)c[nH]c2c1 | Cc1ccc2c(c1)[N]C=C2F + [H] | 87.4 |
| acetamido | CC(=O)Nc1ccc2c(F)c[nH]c2c1 | CC(=O)Nc1ccc2c(c1)[N]C=C2F + [H] | 87.4 |
| ethynyl | C#Cc1ccc2c(F)c[nH]c2c1 | C#Cc1ccc2c(c1)[N]C=C2F + [H] | 87.9 |
| H | Fc1c[nH]c2ccccc12 | FC1=C[N]c2ccccc21 + [H] | 88.0 |
| chloro | Fc1c[nH]c2cc(Cl)ccc12 | FC1=C[N]c2cc(Cl)ccc21 + [H] | 88.1 |
| bromo | Fc1c[nH]c2cc(Br)ccc12 | FC1=C[N]c2cc(Br)ccc21 + [H] | 88.2 |
| methoxycarbonyl | COC(=O)c1ccc2c(F)c[nH]c2c1 | COC(=O)c1ccc2c(c1)[N]C=C2F + [H] | 89.1 |
| carbamoyl | NC(=O)c1ccc2c(F)c[nH]c2c1 | NC(=O)c1ccc2c(c1)[N]C=C2F + [H] | 89.2 |
| carboxy | O=C(O)c1ccc2c(F)c[nH]c2c1 | O=C(O)c1ccc2c(c1)[N]C=C2F + [H] | 89.4 |
| formyl | O=Cc1ccc2c(F)c[nH]c2c1 | O=Cc1ccc2c(c1)[N]C=C2F + [H] | 89.5 |
| cyano | N#Cc1ccc2c(F)c[nH]c2c1 | N#Cc1ccc2c(c1)[N]C=C2F + [H] | 89.6 |
| trifluoromethyl | Fc1c[nH]c2cc(C(F)(F)F)ccc12 | FC1=C[N]c2cc(C(F)(F)F)ccc21 + [H] | 89.8 |
| methylsulfonyl | CS(=O)(=O)c1ccc2c(F)c[nH]c2c1 | CS(=O)(=O)c1ccc2c(c1)[N]C=C2F + [H] | 90.3 |

| substituent | molecule | product | bond dissociation enthalpy (kcal/mol) |
| --- | --- | --- | --- |
| 4-(trifluoromethyl)phenyl | N#CC(O)(O)Cc1ccc(C(F)(F)F)cc1 | N#C[C](O)O + [CH2]c1ccc(C(F)(F)F)cc1 | 70.9 |
| 4-aminophenyl | N#CC(O)(O)Cc1ccc(N)cc1 | N#C[C](O)O + [CH2]c1ccc(N)cc1 | 71.7 |
| dimethylphosphino | CP(C)CC(O)(O)C#N | [CH2]P(C)C + N#C[C](O)O | 79.2 |
| acetamido | CC(=O)NCC(O)(O)C#N | [CH2]NC(C)=O + N#C[C](O)O | 80.6 |
| H | CC(O)(O)C#N | [CH3] + N#C[C](O)O | 83.2 |
| hydroxymethyl | N#CC(O)(O)CCO | N#C[C](O)O + [CH2]CO | 86.0 |

| substituent | molecule | product | bond dissociation enthalpy (kcal/mol) |
| --- | --- | --- | --- |
| dimethylamino | CN(C)CCCCCO | CN(C)CCC[CH]CO + [H] | 95.7 |
| amino | NCCCCCO | NCCC[CH]CO + [H] | 97.0 |
| carbamoyl | NC(=O)CCCCCO | NC(=O)CCC[CH]CO + [H] | 97.2 |
| carboxy | O=C(O)CCCCCO | O=C(O)CCC[CH]CO + [H] | 97.2 |
| acetamido | CC(=O)NCCCCCO | CC(=O)NCCC[CH]CO + [H] | 97.9 |
| hydroxy | OCCCCCO | OC[CH]CCCO + [H] | 98.1 |
| hydroxymethyl | OCCCCCCO | OC[CH]CCCCO + [H] | 98.2 |
| benzyl | OCCCCCCc1ccccc1 | OC[CH]CCCCc1ccccc1 + [H] | 98.3 |
| acetoxy | CC(=O)OCCCCCO | CC(=O)OCCC[CH]CO + [H] | 98.4 |
| methoxycarbonyl | COC(=O)CCCCCO | COC(=O)CCC[CH]CO + [H] | 98.6 |
| aminomethyl | NCCCCCCO | NCCCC[CH]CO + [H] | 98.8 |
| vinyl | C=CCCCCCO | C=CCCC[CH]CO + [H] | 99.3 |
| acetyl | CC(=O)CCCCCO | CC(=O)CCC[CH]CO + [H] | 99.3 |
| bromo | OCCCCCBr | OC[CH]CCCBr + [H] | 99.4 |
| tert-butyl | CC(C)(C)CCCCCO | CC(C)(C)CCC[CH]CO + [H] | 99.4 |
| nitro | O=[N+]([O-])CCCCCO | O=[N+]([O-])CCC[CH]CO + [H] | 99.5 |
| cyano | N#CCCCCCO | N#CCCC[CH]CO + [H] | 99.5 |
| chloro | OCCCCCCl | OC[CH]CCCCl + [H] | 99.8 |
| ethyl | CCCCCCCO | CCCCC[CH]CO + [H] | 99.9 |
| methyl | CCCCCCO | CCCC[CH]CO + [H] | 100.1 |